Tautomeric equilibria, calculated (isolated molecules, 298.15 K, from a machine-learned potential, ±0.3 kcal/mol):

| tautomer A | tautomer B | ΔH (A to B) (kcal/mol) | ΔG (A to B) (kcal/mol) |
| --- | --- | --- | --- |
| C=c1ncc(=CO)[nH]1 | Cc1nc(C=O)c[nH]1 | -29.0 | -28.7 |
| C=C1NC=C(C=O)N1 | Cc1nc(C=O)c[nH]1 | -23.9 | -23.8 |
| C=C1N=CC(C=O)N1 | Cc1nc(C=O)c[nH]1 | -30.8 | -31.4 |
| CC1=NC(=CO)C=N1 | Cc1nc(C=O)c[nH]1 | -13.0 | -13.6 |
| Cc1ncc(Cl)[nH]1 | Cc1nc(Cl)c[nH]1 | -1.8 | -1.8 |
| C=C1NC=C(Cl)N1 | Cc1nc(Cl)c[nH]1 | -29.1 | -29.7 |
| Cc1ncc(F)[nH]1 | Cc1nc(F)c[nH]1 | -4.6 | -4.7 |
| C=C1NC=C(F)N1 | Cc1nc(F)c[nH]1 | -31.3 | -32.0 |
| C=C1NCC(=O)N1 | Cc1nc(O)c[nH]1 | -4.5 | -5.2 |
| CC1=NCC(O)=N1 | Cc1nc(O)c[nH]1 | -4.5 | -5.2 |
| CC1=NCC(=O)N1 | Cc1nc(O)c[nH]1 | 7.0 | 6.6 |
| C=C1N=C(O)CN1 | Cc1nc(O)c[nH]1 | -15.9 | -16.9 |